## Conformers (computed, gas phase, atoms numbered as in the SMILES, hydrogens last, ±0.1 kcal/mol)

### CCO[C@H](Oc1[nH]nnc1[N+](=O)[O-])c1nc[nH]c1NN

conformer: shape | ΔE (kcal/mol)
1: C1-C2-O3-C4 107°; C2-O3-C4-O5 72°; O3-C4-O5-C6 58°; C4-O5-C6-N7 -13°; N9-C10-N11-O12 -174°; hydrogen bond N7-H···O3 2.22 Å; hydrogen bond N19-H···O12 2.25 Å | 0.00
2: C1-C2-O3-C4 -86°; C2-O3-C4-O5 -74°; O3-C4-O5-C6 -73°; C4-O5-C6-N7 -89°; N9-C10-N11-O12 15°; hydrogen bond N19-H···O3 2.15 Å | 0.08
3: C1-C2-O3-C4 -177°; C2-O3-C4-O5 -157°; O3-C4-O5-C6 -66°; C4-O5-C6-N7 39°; N9-C10-N11-O12 14°; hydrogen bond N7-H···O3 2.12 Å; hydrogen bond N19-H···O13 2.17 Å | 0.61
4: C1-C2-O3-C4 -178°; C2-O3-C4-O5 -66°; O3-C4-O5-C6 147°; C4-O5-C6-N7 49°; N9-C10-N11-O12 5°; hydrogen bond N7-H···N15 1.94 Å; hydrogen bond N19-H···O3 2.17 Å | 1.26
5: C1-C2-O3-C4 -179°; C2-O3-C4-O5 -160°; O3-C4-O5-C6 162°; C4-O5-C6-N7 21°; N9-C10-N11-O12 -6°; hydrogen bond N7-H···N15 1.92 Å | 3.12

### CN(c1ccc2conc2c1)[C@H](CC(=O)c1ccsc1)P(C)C

1: C1-N2-C3-C4 -166°; C1-N2-C12-C13 -112°; N2-C12-C13-C14 54°; C12-C13-C14-O15 48°; C13-C14-C16-C17 175° | 0.00
2: C1-N2-C3-C4 14°; C1-N2-C12-C13 -118°; N2-C12-C13-C14 47°; C12-C13-C14-O15 43°; C13-C14-C16-C17 -176° | 1.15
3: C1-N2-C3-C4 -167°; C1-N2-C12-C13 70°; N2-C12-C13-C14 45°; C12-C13-C14-O15 -113°; C13-C14-C16-C17 -159° | 2.47
4: C1-N2-C3-C4 -168°; C1-N2-C12-C13 -92°; N2-C12-C13-C14 -85°; C12-C13-C14-O15 -57°; C13-C14-C16-C17 -4° | 3.09

### COc1cnc(/N=C/c2ncccc2C(N)=O)[nH]1

1: C1-O2-C3-C4 0°; N5-C6-N7-C8 9°; N7-C8-C9-N10 -154°; C13-C14-C15-N16 155°; C14-C15-N16-H27 176°; hydrogen bond N16-H···N7 1.82 Å | 0.00
2: C1-O2-C3-C4 1°; N5-C6-N7-C8 -10°; N7-C8-C9-N10 163°; C13-C14-C15-N16 113°; C14-C15-N16-H27 25° | 0.57
3: C1-O2-C3-C4 1°; N5-C6-N7-C8 -11°; N7-C8-C9-N10 26°; C13-C14-C15-N16 -138°; C14-C15-N16-H27 180° | 2.73

### COc1cnc(/N=C\c2ncccc2C(N)=O)[nH]1

1: C1-O2-C3-C4 0°; N5-C6-N7-C8 -45°; N7-C8-C9-N10 -71°; C13-C14-C15-N16 137°; C14-C15-N16-H27 -174°; hydrogen bond N16-H···N5 2.02 Å | 0.00
2: C1-O2-C3-C4 1°; N5-C6-N7-C8 -47°; N7-C8-C9-N10 -70°; C13-C14-C15-N16 137°; C14-C15-N16-H27 -174°; hydrogen bond N16-H···N5 2.02 Å | 0.01